Computed electron affinities of radicals (gas phase, 298.15 K, ±2 kJ/mol)

radical	anion	electron affinity (kJ/mol)
N#C[CH]C(N)=O	N#C[CH-]C(N)=O	259.7
N#CCC([NH])=O	N#CCC([NH-])=O	336.3
N[C](N)C(=O)OCC(=O)O	N[C-](N)C(=O)OCC(=O)O	166.4
NC(N)C(=O)O[CH]C(=O)O	NC(N)C(=O)O[CH-]C(=O)O	201.8
NC(N)C(=O)OCC([O])=O	NC(N)C(=O)OCC(=O)[O-]	398.1
COCCC(C)[CH]C(C)=O	COCCC(C)[CH-]C(C)=O	176.8
[CH2]C(=O)CC(C)CCOC	[CH2-]C(=O)CC(C)CCOC	195.9
COc1cnc([N]O)s1	COc1cnc([N-]O)s1	170.2
COc1cnc(N[O])s1	COc1cnc(N[O-])s1	138.6
CSC=NOC(=O)[CH]CC#N	CSC=NOC(=O)[CH-]CC#N	239.9
CSC=NOC(=O)C[CH]C#N	CSC=NOC(=O)C[CH-]C#N	184.6
O=C([N]c1ccccc1)C(Cn1nccn1)OC#Cc1cnsc1	O=C([N-]c1ccccc1)C(Cn1nccn1)OC#Cc1cnsc1	317.9
O=C(Nc1ccccc1)[C](Cn1nccn1)OC#Cc1cnsc1	O=C(Nc1ccccc1)[C-](Cn1nccn1)OC#Cc1cnsc1	241.9
[O]B(O)C1CCNC(C=CCn2cnc(S)n2)C1	[O-]B(O)C1CCNC(C=CCn2cnc(S)n2)C1	376.5
OB(O)C1CC[N]C(C=CCn2cnc(S)n2)C1	OB(O)C1CC[N-]C(C=CCn2cnc(S)n2)C1	174.8
OB(O)C1CCNC(C=CCn2cnc([S])n2)C1	OB(O)C1CCNC(C=CCn2cnc([S-])n2)C1	271.8